Conformers, calculated (isolated molecules, atoms numbered as in the SMILES, hydrogens last, from a machine-learned potential, ±0.4 kJ/mol)

CO[C@@H]1CNC[C@@H]2CCC[C@@]21OC(F)(F)F

conformer	shape	energy above the lowest (kJ/mol)
1	C1-O2-C3-C4 -151°; C10-C11-O12-C13 154°; C11-O12-C13-F14 162°; O2 on C3 equatorial; C8 on C7 equatorial; C10 on C11 axial; O12 on C11 equatorial	0.00
2	C1-O2-C3-C4 -81°; C10-C11-O12-C13 -76°; C11-O12-C13-F14 170°; O2 on C3 equatorial; C8 on C7 equatorial; C10 on C11 axial; O12 on C11 equatorial	0.24
3	C1-O2-C3-C4 -81°; C10-C11-O12-C13 -76°; C11-O12-C13-F14 169°; O2 on C3 equatorial; C8 on C7 equatorial; C10 on C11 axial; O12 on C11 equatorial	2.25
4	C1-O2-C3-C4 -66°; C10-C11-O12-C13 -71°; C11-O12-C13-F14 155°; O2 on C3 axial; C8 on C7 axial; C10 on C11 equatorial; O12 on C11 axial	6.53
5	C1-O2-C3-C4 -67°; C10-C11-O12-C13 -35°; C11-O12-C13-F14 -159°; O2 on C3 axial; C8 on C7 axial; C10 on C11 equatorial; O12 on C11 axial	7.23

CO[C@@H]1CNC[C@@H]2CCC[C@]21OC(F)(F)F

conformer	shape	energy above the lowest (kJ/mol)
1	C1-O2-C3-C4 -153°; C10-C11-O12-C13 73°; C11-O12-C13-F14 -30°; O2 on C3 equatorial; C8 on C7 equatorial; C10 on C11 equatorial; O12 on C11 axial	0.00
2	C1-O2-C3-C4 -73°; C10-C11-O12-C13 72°; C11-O12-C13-F14 -156°; O2 on C3 equatorial; C8 on C7 equatorial; C10 on C11 equatorial; O12 on C11 axial	0.67
3	C1-O2-C3-C4 -154°; C10-C11-O12-C13 74°; C11-O12-C13-F14 -32°; O2 on C3 equatorial; C8 on C7 equatorial; C10 on C11 equatorial; O12 on C11 axial	2.39
4	C1-O2-C3-C4 27°; C10-C11-O12-C13 21°; C11-O12-C13-F14 -70°; O2 on C3 equatorial; C8 on C7 equatorial; C10 on C11 equatorial; O12 on C11 axial	12.26
5	C1-O2-C3-C4 -76°; C10-C11-O12-C13 -53°; C11-O12-C13-F14 42°; O2 on C3 equatorial; C8 on C7 equatorial; C10 on C11 equatorial; O12 on C11 axial	14.88

C=C(S)CO/C=C/O

conformer	shape	energy above the lowest (kJ/mol)
1	C1-C2-S3-H11 -163°; C1-C2-C4-O5 132°; C2-C4-O5-C6 -65°; C4-O5-C6-C7 -130°; C6-C7-O8-H16 0°	0.00
2	C1-C2-S3-H11 -162°; C1-C2-C4-O5 141°; C2-C4-O5-C6 -73°; C4-O5-C6-C7 4°; C6-C7-O8-H16 0°	1.91
3	C1-C2-S3-H11 -151°; C1-C2-C4-O5 128°; C2-C4-O5-C6 179°; C4-O5-C6-C7 0°; C6-C7-O8-H16 -1°	1.99
4	C1-C2-S3-H11 -149°; C1-C2-C4-O5 -2°; C2-C4-O5-C6 -84°; C4-O5-C6-C7 12°; C6-C7-O8-H16 2°	6.09
5	C1-C2-S3-H11 -180°; C1-C2-C4-O5 0°; C2-C4-O5-C6 -180°; C4-O5-C6-C7 0°; C6-C7-O8-H16 0°	6.97

C=C(S)CO/C=C\O

conformer	shape	energy above the lowest (kJ/mol)
1	C1-C2-S3-H11 158°; C1-C2-C4-O5 -131°; C2-C4-O5-C6 65°; C4-O5-C6-C7 147°; C6-C7-O8-H16 0°	0.00
2	C1-C2-S3-H11 -152°; C1-C2-C4-O5 129°; C2-C4-O5-C6 170°; C4-O5-C6-C7 143°; C6-C7-O8-H16 -1°	3.17
3	C1-C2-S3-H11 -6°; C1-C2-C4-O5 120°; C2-C4-O5-C6 -77°; C4-O5-C6-C7 117°; C6-C7-O8-H16 -7°	4.06
4	C1-C2-S3-H11 -146°; C1-C2-C4-O5 9°; C2-C4-O5-C6 79°; C4-O5-C6-C7 161°; C6-C7-O8-H16 -1°	5.01
5	C1-C2-S3-H11 9°; C1-C2-C4-O5 8°; C2-C4-O5-C6 78°; C4-O5-C6-C7 167°; C6-C7-O8-H16 -1°	7.90

CO[C@@H]1C[C@@H](c2ccccc2)CCC1=O

conformer	shape	energy above the lowest (kJ/mol)
1	C1-O2-C3-C4 -173°; C4-C5-C6-C7 -117°	0.00
2	C1-O2-C3-C4 -77°; C4-C5-C6-C7 63°	6.40
3	C1-O2-C3-C4 -167°; C4-C5-C6-C7 -112°	20.59
4	C1-O2-C3-C4 -165°; C4-C5-C6-C7 52°	21.04
5	C1-O2-C3-C4 -164°; C4-C5-C6-C7 -142°	21.42

N[C@@H](C=O)CCF

conformer	shape	energy above the lowest (kJ/mol)
1	H8-N1-C2-C3 -38°; N1-C2-C3-O4 8°; N1-C2-C5-C6 67°; C2-C5-C6-F7 65°	0.00
2	H8-N1-C2-C3 73°; N1-C2-C3-O4 -8°; N1-C2-C5-C6 -55°; C2-C5-C6-F7 -60°	4.57
3	H8-N1-C2-C3 -78°; N1-C2-C3-O4 126°; N1-C2-C5-C6 167°; C2-C5-C6-F7 -62°	6.65
4	H8-N1-C2-C3 -80°; N1-C2-C3-O4 136°; N1-C2-C5-C6 58°; C2-C5-C6-F7 57°	6.79
5	H8-N1-C2-C3 -86°; N1-C2-C3-O4 148°; N1-C2-C5-C6 -64°; C2-C5-C6-F7 66°	7.07